**Tautomers, calculated (gas phase, 298.15 K, from a machine-learned potential, ±0.4 kcal/mol)**

tautomer A: tautomer B | ΔH (A to B) (kcal/mol) | ΔG (A to B) (kcal/mol)
- O=[N+]([O-])N=C(O)O: O=C(O)N[N+](=O)[O-] | -7.0 | -7.7
- NCCCCCC=CO: NCCCCCCC=O | -8.9 | -9.1
- C=C(O)NC(C)CSC: CSCC(C)NC(C)=O | -25.4 | -26.5
- CSCC(C)N=C(C)O: CSCC(C)NC(C)=O | -12.8 | -13.1
- CSCN=C(O)CCF: CSCNC(=O)CCF | -13.4 | -13.5
- CSCNC(O)=CCF: CSCNC(=O)CCF | -23.4 | -23.3
- NC(C=CO)CC1CC1: NC(CC=O)CC1CC1 | -4.3 | -5.3
- N=C(O)C(N)=CC(N)=O: N=C(CC(N)=O)C(N)=O | -8.7 | -8.6
- N=C(O)CC(=N)C(N)=O: N=C(CC(N)=O)C(N)=O | -12.3 | -12.9
- N=C(C=C(N)O)C(N)=O: N=C(CC(N)=O)C(N)=O | -11.4 | -12.0
- N=C(O)C=C(N)C(=N)O: N=C(CC(N)=O)C(N)=O | -25.3 | -25.8
- C=C(O)C(C)=CC(N)=O: CC(=O)C(C)=CC(N)=O | -7.5 | -9.0
- CC(=O)C(C)=CC(=N)O: CC(=O)C(C)=CC(N)=O | -11.5 | -12.2
- C=C(O)C(C)=CC(=N)O: CC(=O)C(C)=CC(N)=O | -21.5 | -22.8
- CCCSC=CO: CCCSCC=O | -4.3 | -4.7